Tautomeric equilibria (calculated, gas phase, 298.15 K, ±1.9 kJ/mol):

tautomer A: tautomer B; ΔH (A to B) (kJ/mol); ΔG (A to B) (kJ/mol)
C=C(C)C=C(O)OC(C)C: C=C(C)CC(=O)OC(C)C; -95; -96